# Enthalpies of isomers (calculated, isolated molecules, 298.15 K)

## C3H5BO3 (±0.7 kJ/mol)

isomer: relative enthalpy (kJ/mol)
O=C/C=C\B(O)O: 0
O=C/C=C/B(O)O: 6

## C4H7Cl2NO (±1.5 kJ/mol)

O=C(CCl)NCCCl: 0
O=CN(CCl)CCCl: 33
N=C(CCCl)OCCl: 74
Cl[C@H]1CN(Cl)CCO1: 185

## C12H19N3O2S (±3 kJ/mol)

CSC(C)(C)[C@H]1CNc2ncnc(COCO)c21: 0
CC[C@]1(NC(=O)c2cscn2)CCC[C@H](NO)C1: 43
CO[C@H]1CNC[C@H]2CNC[C@]21[C@@H](O)c1ccns1: 99

## C6H9NOSi (±0.8 kJ/mol)

CC#C[C@H]1C(=O)N[C@H]1[SiH3]: 0
CC#C[C@H]1C(=O)N[C@@H]1[SiH3]: 2

## C6H9ClF3NOS (±1 kJ/mol)

N[C@]1(C(F)(F)F)CCS[C@@H](Cl)[C@@H]1O: 0
N[C@]1(C(F)(F)F)CCS[C@H](Cl)[C@@H]1O: 8
N[C@]1(C(F)(F)F)CCS[C@@H](Cl)[C@H]1O: 8
N[C@]1(C(F)(F)F)CCS[C@H](Cl)[C@H]1O: 12

## C10H18O (±0.9 kJ/mol)

OC[C@H]1CCC[C@@H](C2CC2)C1: 0
OC[C@H]1CCC[C@H](C2CC2)C1: 15

## C18H26N4S (±1.4 kJ/mol)

C[C@H](c1ccnc2[nH]cnc12)[C@H]1CCCC[C@@H]2SCNC[C@H]2C1: 0
C[C@H](c1ccnc2[nH]cnc12)[C@@H]1CCCC[C@H]2SCNC[C@H]2C1: 2
C[C@H](c1ccnc2[nH]cnc12)[C@H]1CCCC[C@H]2SCNC[C@H]2C1: 3
C[C@H](c1ccnc2[nH]cnc12)[C@H]1CCCC[C@H]2SCNC[C@@H]2C1: 5

## C14H12S (±1 kJ/mol)

C=Cc1cccc(/C=C/c2cccs2)c1: 0
C=Cc1cccc(/C=C\c2cccs2)c1: 14